Reaction thermochemistry, computed (gas phase, 298.15 K, ±0.02 eV)

{"reaction": "NS(=O)(=O)CCC(=O)O ⇌ CCS(N)(=O)=O + O=C=O", "reaction_enthalpy_ev": -0.324}
{"reaction": "NS(=O)(=O)CCCO ⇌ NS(=O)(=O)CCC=O + [H][H]", "reaction_enthalpy_ev": 0.811}